## Calculated enthalpies of isomers (isolated molecules, 298.15 K)

### C8H10O4 (±0.2 kcal/mol)

isomer                    enthalpy above the lowest of these (kcal/mol)
CC(=O)CCC(=O)/C=C/C(=O)O  0.0
CC(=O)CCC(=O)/C=C\C(=O)O  2.7

### C6H10ClN (±0.18 kcal/mol)

isomer           enthalpy above the lowest of these (kcal/mol)
C=CC/C(CCl)=N\C  0.0
C=CC/C(CCl)=N/C  1.2

### C6H9FO2 (±0.19 kcal/mol)

isomer           enthalpy above the lowest of these (kcal/mol)
CC(=O)OC/C=C/CF  0.0
CC(=O)OC/C=C\CF  1.0

### C4H6O4 (±0.4 kcal/mol)

isomer          enthalpy above the lowest of these (kcal/mol)
CC(=O)OCC(=O)O  0.0
O=CCC(=O)OCO    21.1
O=CCOC(=O)CO    27.8

### C12H25NO (±0.6 kcal/mol)

isomer                                 enthalpy above the lowest of these (kcal/mol)
CN(CC(C)(C)C)C(=O)CC(C)(C)C            0.0
CC(C)[C@@]1(C(C)(C)C)CC[C@@H](CN)O1    16.3
CN(C)[C@@H]1CC[C@H](O)C[C@H]1C(C)(C)C  20.4

### C6H5N5O2S (±0.6 kcal/mol)

isomer                                      enthalpy above the lowest of these (kcal/mol)
N#C[C@@H](N)c1nc(C(=O)NC=O)ns1              0.0
NS(=O)(=O)c1nncc2cncnc12                    36.5
NS(=O)(=O)c1ncc2cnncc2n1                    36.9
NS(=O)(=O)c1nnc2cnccc2n1                    39.4
O=C(Nc1cnon1)Nc1ccns1                       42.3
NS(=O)(=O)c1nnnc2ccncc12                    51.9
NS(=O)(=O)c1nnnc2cccnc12                    52.0
O=S(=O)(c1nccnn1)c1ccn[nH]1                 66.4
CS(=O)(=O)c1nncc2cnnnc12                    88.3
N#CO/N=C/c1nsnc1C/C=N\O                     102.4
O=[N+]([O-])[C@@H]1S[C@H]2Nc3cnnnc3[C@H]21  117.2